Computed proton affinities (gas phase, 298.15 K, from a machine-learned potential, ±0.03 eV):

O=C1OCC(c2ccc([N+](=O)[O-])cc2)C1CCl

{"ion_formed": "O=[N+]([O-])c1ccc(C2COC(=[OH+])C2CCl)cc1", "atom": "O", "proton_affinity_ev": 8.534}
{"ion_formed": "O=C1[OH+]CC(c2ccc([N+](=O)[O-])cc2)C1CCl", "atom": "O", "proton_affinity_ev": 7.676}

O=C1OCC(c2ccccc2)C1C(F)(F)F

{"ion_formed": "[OH+]=C1OCC(c2ccccc2)C1C(F)(F)F", "atom": "O", "proton_affinity_ev": 8.474}
{"ion_formed": "O=C1[OH+]CC(c2ccccc2)C1C(F)(F)F", "atom": "O", "proton_affinity_ev": 7.630}

O=C1OCC(c2ccccc2)C1CF

{"ion_formed": "[OH+]=C1OCC(c2ccccc2)C1CF", "atom": "O", "proton_affinity_ev": 8.768}
{"ion_formed": "O=C1[OH+]CC(c2ccccc2)C1CF", "atom": "O", "proton_affinity_ev": 7.937}

O=C1OCC(c2ccco2)C1[N+](=O)[O-]

{"ion_formed": "O=[N+]([O-])C1C(=[OH+])OCC1c1ccco1", "atom": "O", "proton_affinity_ev": 8.458}
{"ion_formed": "O=C1[OH+]CC(c2ccco2)C1[N+](=O)[O-]", "atom": "O", "proton_affinity_ev": 7.477}